## Computed reaction energies (gas phase, 298.15 K, ±0.8 kcal/mol)

| reaction | type | ΔH (kcal/mol) | ΔG (kcal/mol) |
| --- | --- | --- | --- |
| CNC(O)(CN)Cc1ccnnc1 + methane, C ⇌ CNC(C)(O)CN + Cc1ccnnc1 | exchange of groups with methane | 3.9 | 0.4 |
| CNC(O)(CN)Cc1ccnnc1 + nitric acid, O[N+](=O)[O-] ⇌ CNC(O)(CN)Cc1cnnc([N+](=O)[O-])c1 + water, O | nitration of the aromatic ring with nitric acid | -25.8 | -24.5 |